Bonds broken and formed (calculated, isolated molecules, 298.15 K, bond dissociation enthalpies in kJ/mol, ±3 kJ/mol):

CC(=O)NCC(=O)Nc1cccc(C(F)(F)F)c1 + hydrogen fluoride, F → Fc1cccc(C(F)(F)F)c1 + CC(=O)NCC(N)=O; broken C-N in CC(=O)NCC(=O)Nc1cccc(C(F)(F)F)c1 475.3, F-H in hydrogen fluoride, F 570.3; formed C-F in Fc1cccc(C(F)(F)F)c1 528.5, N-H in CC(=O)NCC(N)=O 476.3; ΔH 1045.6 - 1004.8 = 40.8 kJ/mol

Nc1ccc(CC(=O)S)cc1 + ammonia, N → NS + Nc1ccc(CC=O)cc1; broken S-C in Nc1ccc(CC(=O)S)cc1 311.9, N-H in ammonia, N 448.6; formed S-N in NS 278.6, C-H in Nc1ccc(CC=O)cc1 374.1; ΔH 760.5 - 652.7 = 107.8 kJ/mol